## Computed tautomeric equilibria (isolated molecules, 298.15 K, ±0.5 kcal/mol)

tautomer A: tautomer B, ΔH (A to B) (kcal/mol), ΔG (A to B) (kcal/mol)
- CN(CC=O)C(=O)CS(C)(=O)=O: CN(C=CO)C(O)=CS(C)(=O)=O, 20.1, 20.3
- CN(CC=O)C(=O)CS(C)(=O)=O: CN(CC=O)C(O)=CS(C)(=O)=O, 12.5, 12.8
- CN(CC=O)C(=O)CS(C)(=O)=O: CN(C=CO)C(=O)CS(C)(=O)=O, 4.3, 4.7
- CN(CCC#N)C(=O)CC1CC1: CN(CCC#N)C(O)=CC1CC1, 21.7, 22.3
- CN(CCC#N)C(=O)Cc1ccc([N+](=O)[O-])cc1: CN(CCC#N)C(O)=Cc1ccc([N+](=O)[O-])cc1, 19.3, 20.1
- CN(CCCO)C(=O)CC(C)(C)C: CN(CCCO)C(O)=CC(C)(C)C, 26.5, 26.6
- CN(CCCl)C(=O)CCO: CN(CCCl)C(O)=CCO, 23.3, 23.5
- CN(CCF)C(=O)CC1CC1: CN(CCF)C(O)=CC1CC1, 21.5, 22.1
- CN(CCN)C(=O)CC(C)(C)C: CN(CCN)C(O)=CC(C)(C)C, 23.3, 23.7
- CN(CCN)C(=O)CC(N)=O: CN(CCN)C(=O)CC(=N)O, 14.9, 14.5
- CN(CCN)C(=O)CC(N)=O: CN(CCN)C(O)=CC(=N)O, 24.1, 23.8
- CN(CCN)C(=O)CC(N)=O: CN(CCN)C(O)=CC(N)=O, 9.1, 8.5
- CN(CCN)C(=O)CC(N)=O: CN(CCN)C(=O)C=C(N)O, 8.7, 8.3